# Bond dissociation enthalpies (computed, isolated molecules, 298.15 K, machine-learned potential, ±0.6 kcal/mol)

## CP(C)c1ccno1

bond: radicals formed; bond dissociation enthalpy (kcal/mol)
C-P: [CH3] (methyl radical) + C[P]c1ccno1; 70.5
C-P: C[P]C + [c]1ccno1; 93.7
C-H: [CH2]P(C)c1ccno1 + [H] (hydrogen atom); 99.0
C-H: CP(C)c1[c]cno1 + [H] (hydrogen atom); 121.4
C-H: CP(C)c1c[c]no1 + [H] (hydrogen atom); 116.7

## CC(=O)OCNS(=O)(=O)Cc1ccccc1

C-C: [CH3] (methyl radical) + O=[C]OCNS(=O)(=O)Cc1ccccc1; 96.0
C-O: C[C]=O (acetyl radical) + [O]CNS(=O)(=O)Cc1ccccc1; 99.8
C-O: CC([O])=O + [CH2]NS(=O)(=O)Cc1ccccc1; 89.3
C-N: [CH2]OC(C)=O + [NH]S(=O)(=O)Cc1ccccc1; 93.2
N-S: CC(=O)OC[NH] + O=[S](=O)Cc1ccccc1; 77.7
C-S: CC(=O)OCN[S](=O)=O + [CH2]c1ccccc1 (benzyl radical); 63.8
C-C: [CH2]S(=O)(=O)NCOC(C)=O + [c]1ccccc1 (phenyl radical); 105.9
C-H: [CH2]C(=O)OCNS(=O)(=O)Cc1ccccc1 + [H] (hydrogen atom); 99.7
C-H: CC(=O)O[CH]NS(=O)(=O)Cc1ccccc1 + [H] (hydrogen atom); 99.4
N-H: CC(=O)OC[N]S(=O)(=O)Cc1ccccc1 + [H] (hydrogen atom); 106.0
C-H: CC(=O)OCNS(=O)(=O)[CH]c1ccccc1 + [H] (hydrogen atom); 90.2
C-H: CC(=O)OCNS(=O)(=O)Cc1[c]cccc1 + [H] (hydrogen atom); 113.1
C-H: CC(=O)OCNS(=O)(=O)Cc1c[c]ccc1 + [H] (hydrogen atom); 112.9
C-H: CC(=O)OCNS(=O)(=O)Cc1cc[c]cc1 + [H] (hydrogen atom); 113.0

## C=Cc1cc(C(=O)O)cc(C(F)(F)F)n1

C-C: [CH]=C (vinyl radical) + O=C(O)c1c[c]nc(C(F)(F)F)c1; 113.9
C-C: C=Cc1c[c]cc(C(F)(F)F)n1 + O=[C]O; 104.1
C-O: C=Cc1cc([C]=O)cc(C(F)(F)F)n1 + [OH] (hydroxyl radical); 110.9
C-C: C=Cc1cc(C(=O)O)c[c]n1 + F[C](F)F; 103.1
C-F: C=Cc1cc(C(=O)O)cc([C](F)F)n1 + [F] (fluorine atom); 118.1
C-H: [CH]=Cc1cc(C(=O)O)cc(C(F)(F)F)n1 + [H] (hydrogen atom); 112.0
C-H: C=[C]c1cc(C(=O)O)cc(C(F)(F)F)n1 + [H] (hydrogen atom); 111.4
C-H: C=Cc1[c]c(C(=O)O)cc(C(F)(F)F)n1 + [H] (hydrogen atom); 115.0
O-H: C=Cc1cc(C([O])=O)cc(C(F)(F)F)n1 + [H] (hydrogen atom); 111.1
C-H: C=Cc1cc(C(=O)O)[c]c(C(F)(F)F)n1 + [H] (hydrogen atom); 116.2